## Calculated electron affinities of radicals (gas phase, 298.15 K, machine-learned potential, ±0.02 eV)

radical,anion,electron affinity (eV)
[NH]Cc1cc(Br)no1,[NH-]Cc1cc(Br)no1,1.505
NC(=O)c1cc([S])on1,NC(=O)c1cc([S-])on1,3.107
N#Cc1cc([O])no1,N#Cc1cc([O-])no1,3.467